# Conformers (calculated, gas phase, atoms numbered as in the SMILES, hydrogens last, ±0.4 kJ/mol)

## C[C@H](Cc1ccccc1)C[N+](=O)[O-]

conformer: shape, relative energy (kJ/mol)
- 1: C1-C2-C3-C4 173°; C2-C3-C4-C5 -75°; C1-C2-C10-N11 54°; C2-C10-N11-O12 -100°, 0.0
- 2: C1-C2-C3-C4 -56°; C2-C3-C4-C5 -88°; C1-C2-C10-N11 -172°; C2-C10-N11-O12 -116°, 0.4
- 3: C1-C2-C3-C4 65°; C2-C3-C4-C5 -103°; C1-C2-C10-N11 -177°; C2-C10-N11-O12 -119°, 1.3
- 4: C1-C2-C3-C4 61°; C2-C3-C4-C5 -109°; C1-C2-C10-N11 -60°; C2-C10-N11-O12 113°, 2.6
- 5: C1-C2-C3-C4 66°; C2-C3-C4-C5 -102°; C1-C2-C10-N11 63°; C2-C10-N11-O12 -91°, 5.4

## COc1oncc1C#Cc1c[nH]cc1NC(=O)c1cc[nH]n1

- 1: C1-O2-C3-O4 -178°; C13-C14-N15-C16 -4°; C14-N15-C16-O17 2°; N15-C16-C18-C19 -176°, 0.0
- 2: C1-O2-C3-O4 177°; C13-C14-N15-C16 0°; C14-N15-C16-O17 1°; N15-C16-C18-C19 179°, 2.5
- 3: C1-O2-C3-O4 -180°; C13-C14-N15-C16 1°; C14-N15-C16-O17 -1°; N15-C16-C18-C19 180°, 3.4
- 4: C1-O2-C3-O4 2°; C13-C14-N15-C16 1°; C14-N15-C16-O17 -1°; N15-C16-C18-C19 -180°, 4.9
- 5: C1-O2-C3-O4 3°; C13-C14-N15-C16 0°; C14-N15-C16-O17 0°; N15-C16-C18-C19 180°, 5.1

## C=C(/C=C/CCl)B(O)O

- 1: C1-C2-C3-C4 179°; C3-C4-C5-Cl6 116°; C1-C2-B7-O8 -31°; C2-B7-O8-H16 -6°; C2-B7-O9-H17 -179°, 0.0
- 2: C1-C2-C3-C4 -178°; C3-C4-C5-Cl6 -116°; C1-C2-B7-O8 -28°; C2-B7-O8-H16 -6°; C2-B7-O9-H17 -179°, 1.0
- 3: C1-C2-C3-C4 37°; C3-C4-C5-Cl6 -117°; C1-C2-B7-O8 158°; C2-B7-O8-H16 -180°; C2-B7-O9-H17 -4°, 5.9